Enthalpies of isomers, calculated (gas phase, 298.15 K, ±0.2 kcal/mol)

C11H8F3NO

| isomer | enthalpy above the lowest of these (kcal/mol) |
| --- | --- |
| N#Cc1ccc(C/C=C\OC(F)(F)F)cc1 | 0.0 |
| N#Cc1ccc(C/C=C/OC(F)(F)F)cc1 | 0.5 |

C9H12

| isomer | enthalpy above the lowest of these (kcal/mol) |
| --- | --- |
| C=C/C=C\C(=C)CC=C | 3.9 |
| C=C/C=C/C(=C)CC=C | 0.0 |